Calculated conformers of C=CC/C=C\OCC(=C)Cl (isolated molecules, atoms numbered as in the SMILES, hydrogens last, machine-learned potential, ±0.4 kJ/mol):

{"conformer": "1", "shape": "C1-C2-C3-C4 7°; C2-C3-C4-C5 -111°; C4-C5-O6-C7 160°; C5-O6-C7-C8 -81°; O6-C7-C8-C9 -2°", "energy_above_the_lowest_kj_per_mol": 0.0}
{"conformer": "2", "shape": "C1-C2-C3-C4 118°; C2-C3-C4-C5 -106°; C4-C5-O6-C7 161°; C5-O6-C7-C8 -81°; O6-C7-C8-C9 -1°", "energy_above_the_lowest_kj_per_mol": 1.4}
{"conformer": "3", "shape": "C1-C2-C3-C4 -119°; C2-C3-C4-C5 -119°; C4-C5-O6-C7 171°; C5-O6-C7-C8 -80°; O6-C7-C8-C9 -2°", "energy_above_the_lowest_kj_per_mol": 2.1}
{"conformer": "4", "shape": "C1-C2-C3-C4 -9°; C2-C3-C4-C5 114°; C4-C5-O6-C7 170°; C5-O6-C7-C8 -79°; O6-C7-C8-C9 -2°", "energy_above_the_lowest_kj_per_mol": 2.6}